Interaction energies (calculated, gas phase, molecules kept rigid in the shapes that they have in contact, zero with the same shapes far apart, from a machine-learned potential, ±0.1 kcal/mol):

**C/C=C/[N+](=O)[O-] and S, O···S**

distance (Å): interaction energy (kcal/mol)
3.18: -1.6
3.38: -3.0
3.58: -3.3
3.78: -3.1
3.98: -2.8
4.28: -2.1
4.58: -1.6
5.08: -1.0
5.58: -0.6
6.58: -0.3
7.58: -0.1
9.58: 0.0

**CCO and c1cc[nH]c1, O···H**

1.54: -2.0
1.74: -5.9
1.94: -6.7
2.14: -6.3
2.34: -5.4
2.64: -4.1
2.94: -3.1
3.44: -1.9
3.94: -1.2
4.94: -0.6
5.94: -0.3
7.94: -0.1

**F[C@@H](Cl)[C@@H]1CO1 and CSC, H···S**

2.35: -3.3
2.55: -4.8
2.75: -5.2
2.95: -5.0
3.15: -4.5
3.45: -3.6
3.75: -2.8
4.25: -1.8
4.75: -1.2
5.75: -0.5
6.75: -0.3
8.75: -0.1

**N=C(N)CS and N#Cc1ccccc1, N···N**

2.73: -4.9
2.93: -7.6
3.13: -8.2
3.33: -7.9
3.53: -7.1
3.83: -5.7
4.13: -4.5
4.63: -3.0
5.13: -2.0
6.13: -1.0
7.13: -0.6
9.13: -0.3

**O=C=O and O=C=O, C···O**

2.60: 0.0
2.80: -1.2
3.00: -1.4
3.20: -1.3
3.40: -1.1
3.70: -0.7
4.00: -0.5
4.50: -0.2
5.00: -0.1
6.00: 0.0
7.00: 0.0
9.00: 0.0

**[SiH3]CC1CCC1 and CC#N, Si···C**

3.29: -1.9
3.49: -3.1
3.69: -3.4
3.89: -3.3
4.09: -2.9
4.39: -2.3
4.69: -1.8
5.19: -1.2
5.69: -0.8
6.69: -0.4
7.69: -0.2
9.69: -0.1